Reaction enthalpies from bond strengths, computed (gas phase, 298.15 K, bond dissociation enthalpies in kJ/mol, from a machine-learned potential, ±2 kJ/mol)

CC(=O)NCc1ccc(C#N)cc1 + N → N#Cc1ccc(N)cc1 + CNC(C)=O; broken C-C in CC(=O)NCc1ccc(C#N)cc1 405.3, N-H in N 448.6; formed C-N in N#Cc1ccc(N)cc1 444.1, C-H in CNC(C)=O 391.9; ΔH 853.9 - 836.0 = 17.9 kJ/mol

CC(=O)NCc1ccc(C)cc1 + Cl → Cc1ccc(CCl)cc1 + CC(N)=O; broken C-N in CC(=O)NCc1ccc(C)cc1 347.9, Cl-H in Cl 431.1; formed C-Cl in Cc1ccc(CCl)cc1 299.6, N-H in CC(N)=O 466.9; ΔH 779.0 - 766.5 = 12.5 kJ/mol